## Computed bond dissociation enthalpies (gas phase, 298.15 K, some bonds left out, from a machine-learned potential, ±0.5 kcal/mol)

### C=CCCOOC(C)=O

bond: radicals formed; bond dissociation enthalpy (kcal/mol)
C-C: [CH]=C + [CH2]COOC(C)=O; 101.4
C-O: [CH2]CC=C + CC(=O)O[O]; 76.5
O-O: C=CCC[O] + CC([O])=O; 36.4
C-O: C=CCCO[O] + C[C]=O; 77.6
C-H: [CH]=CCCOOC(C)=O + [H]; 110.9
C-H: C=[C]CCOOC(C)=O + [H]; 108.0
C-H: C=C[CH]COOC(C)=O + [H]; 85.7
C-H: [CH2]C(=O)OOCCC=C + [H]; 98.9

### Cc1ncnc(Cl)n1

C-C: [CH3] + Clc1n[c]ncn1; 104.3
C-Cl: Cc1n[c]ncn1 + [Cl]; 92.7
C-H: [CH2]c1ncnc(Cl)n1 + [H]; 93.7
C-H: Cc1n[c]nc(Cl)n1 + [H]; 108.6

### C=Cc1ccnc(C2CC2)c1

C-C: [CH]=C + [c]1ccnc(C2CC2)c1; 115.4
C-C: C=Cc1c[c]ncc1 + [CH]1CC1; 111.0
C-H: [CH]=Cc1ccnc(C2CC2)c1 + [H]; 111.2
C-H: C=[C]c1ccnc(C2CC2)c1 + [H]; 103.8
C-H: C=Cc1[c]cnc(C2CC2)c1 + [H]; 113.3
C-H: C=Cc1c[c]nc(C2CC2)c1 + [H]; 107.1
C-H: C=Cc1ccnc([C]2CC2)c1 + [H]; 101.2
C-H: C=Cc1ccnc(C2[CH]C2)c1 + [H]; 110.1
C-H: C=Cc1[c]c(C2CC2)ncc1 + [H]; 112.6

### CC(=O)OC(C(=O)O)C(=O)O

C-C: [CH3] + O=[C]OC(C(=O)O)C(=O)O; 97.5
C-O: C[C]=O + [O]C(C(=O)O)C(=O)O; 100.3
C-O: CC([O])=O + O=C(O)[CH]C(=O)O; 75.5
C-C: CC(=O)O[CH]C(=O)O + O=[C]O; 78.6
C-O: CC(=O)OC([C]=O)C(=O)O + [OH]; 108.0
C-H: [CH2]C(=O)OC(C(=O)O)C(=O)O + [H]; 98.9
C-H: CC(=O)O[C](C(=O)O)C(=O)O + [H]; 87.8
O-H: CC(=O)OC(C([O])=O)C(=O)O + [H]; 110.7